**Enthalpies of homolysis (calculated, gas phase, 298.15 K, some bonds left out, ±2 kJ/mol)**

**NC=S**

bond	radicals formed	enthalpy of homolysis (kJ/mol)
C-H	N[C]=S + hydrogen atom, [H]	386.5
N-H	[NH]C=S + hydrogen atom, [H]	405.0
C-N	amino radical, [NH2] + [CH]=S	414.7

**CC(=O)NC(C)O**

bond	radicals formed	enthalpy of homolysis (kJ/mol)
C-C	CC(=O)N[CH]O + methyl radical, [CH3]	361.0
C-C	methyl radical, [CH3] + CC(O)N[C]=O	375.2
C-H	C[C](O)NC(C)=O + hydrogen atom, [H]	386.2
C-O	C[CH]NC(C)=O + hydroxyl radical, [OH]	400.2
C-N	acetyl radical, C[C]=O + CC([NH])O	411.4
C-H	[CH2]C(=O)NC(C)O + hydrogen atom, [H]	411.8
C-N	CC([NH])=O + C[CH]O	413.2
C-H	[CH2]C(O)NC(C)=O + hydrogen atom, [H]	433.1
O-H	CC(=O)NC(C)[O] + hydrogen atom, [H]	454.0
N-H	CC(=O)[N]C(C)O + hydrogen atom, [H]	455.9

**C[N+]([O-])=Cc1ccco1**

bond	radicals formed	enthalpy of homolysis (kJ/mol)
C-H	[CH2][N+]([O-])=Cc1ccco1 + hydrogen atom, [H]	379.2
C-H	C[N+]([O-])=[C]c1ccco1 + hydrogen atom, [H]	477.2
C-H	C[N+]([O-])=Cc1cc[c]o1 + hydrogen atom, [H]	500.9
C-H	C[N+]([O-])=Cc1c[c]co1 + hydrogen atom, [H]	501.4
C-H	C[N+]([O-])=Cc1[c]cco1 + hydrogen atom, [H]	504.7
C-C	[CH]=[N+](C)[O-] + [c]1ccco1	557.4

**NCc1cnc(N)nc1**

bond	radicals formed	enthalpy of homolysis (kJ/mol)
C-N	amino radical, [NH2] + [CH2]c1cnc(N)nc1	306.8
C-H	N[CH]c1cnc(N)nc1 + hydrogen atom, [H]	342.0
C-C	[CH2]N + Nc1nc[c]cn1	410.0
N-H	[NH]Cc1cnc(N)nc1 + hydrogen atom, [H]	420.5
N-H	[NH]c1ncc(CN)cn1 + hydrogen atom, [H]	430.7
C-H	NCc1[c]nc(N)nc1 + hydrogen atom, [H]	443.3
C-N	NCc1cn[c]nc1 + amino radical, [NH2]	464.2

**Cc1coc(C(N)=O)n1**

bond	radicals formed	enthalpy of homolysis (kJ/mol)
C-H	[CH2]c1coc(C(N)=O)n1 + hydrogen atom, [H]	384.0
C-N	Cc1coc([C]=O)n1 + amino radical, [NH2]	433.0
C-C	Cc1co[c]n1 + N[C]=O	448.5
C-C	methyl radical, [CH3] + NC(=O)c1n[c]co1	469.3
N-H	Cc1coc(C([NH])=O)n1 + hydrogen atom, [H]	484.0
C-H	Cc1[c]oc(C(N)=O)n1 + hydrogen atom, [H]	509.0

**CC(C)c1ccc(O)o1**

bond	radicals formed	enthalpy of homolysis (kJ/mol)
O-H	CC(C)c1ccc([O])o1 + hydrogen atom, [H]	270.9
C-C	methyl radical, [CH3] + C[CH]c1ccc(O)o1	303.7
C-H	C[C](C)c1ccc(O)o1 + hydrogen atom, [H]	341.3
C-H	[CH2]C(C)c1ccc(O)o1 + hydrogen atom, [H]	427.9
C-O	CC(C)c1cc[c]o1 + hydroxyl radical, [OH]	490.0
C-H	CC(C)c1[c]cc(O)o1 + hydrogen atom, [H]	500.0
C-H	CC(C)c1c[c]c(O)o1 + hydrogen atom, [H]	507.7

**OOC1CC(F)CO1**

bond	radicals formed	enthalpy of homolysis (kJ/mol)
O-O	hydroxyl radical, [OH] + [O]C1CC(F)CO1	191.5
C-O	[O]O + FC1C[CH]OC1	313.9
O-H	[O]OC1CC(F)CO1 + hydrogen atom, [H]	371.8
C-H	OOC1CC(F)[CH]O1 + hydrogen atom, [H]	398.8
C-H	OOC1C[C](F)CO1 + hydrogen atom, [H]	423.9
C-H	OOC1[CH]C(F)CO1 + hydrogen atom, [H]	424.8
C-F	OOC1C[CH]CO1 + fluorine atom, [F]	471.5

**O=C(O)C1CC=CCC1**

bond	radicals formed	enthalpy of homolysis (kJ/mol)
C-H	O=C(O)C1C[CH]C=CC1 + hydrogen atom, [H]	351.6
C-H	O=C(O)C1[CH]C=CCC1 + hydrogen atom, [H]	354.5
C-H	O=C(O)[C]1CC=CCC1 + hydrogen atom, [H]	378.0
C-C	O=[C]O + [CH]1CC=CCC1	383.6
C-H	O=C(O)C1[CH]CC=CC1 + hydrogen atom, [H]	416.6
O-H	[O]C(=O)C1CC=CCC1 + hydrogen atom, [H]	456.3
C-O	O=[C]C1CC=CCC1 + hydroxyl radical, [OH]	456.9
C-H	O=C(O)C1C[C]=CCC1 + hydrogen atom, [H]	458.9
C-H	O=C(O)C1CC=[C]CC1 + hydrogen atom, [H]	459.5